Bond dissociation enthalpy by substituent (computed, gas phase, 298.15 K, from a machine-learned potential, ±0.5 kcal/mol)

substituent: molecule | product | bond dissociation enthalpy (kcal/mol)
vinyl: C=CCC(F)C#CC | C=C[CH]C(F)C#CC + [H] | 88.1
4-aminophenyl: CC#CC(F)Cc1ccc(N)cc1 | CC#CC(F)[CH]c1ccc(N)cc1 + [H] | 89.8
4-chlorophenyl: CC#CC(F)Cc1ccc(Cl)cc1 | CC#CC(F)[CH]c1ccc(Cl)cc1 + [H] | 90.2
methoxy: CC#CC(F)COC | CC#CC(F)[CH]OC + [H] | 94.4
trifluoromethoxy: CC#CC(F)COC(F)(F)F | CC#CC(F)[CH]OC(F)(F)F + [H] | 99.5
H: CC#CC(C)F | [CH2]C(F)C#CC + [H] | 103.8
difluoromethyl: CC#CC(F)CC(F)F | CC#CC(F)[CH]C(F)F + [H] | 104.2

dihydroxyboryl: O=C(O)CCC(=O)C(O)B(O)O | [O]C(B(O)O)C(=O)CCC(=O)O + [H] | 103.9
4-methoxyphenyl: COc1ccc(C(O)C(=O)CCC(=O)O)cc1 | COc1ccc(C([O])C(=O)CCC(=O)O)cc1 + [H] | 106.4
H: O=C(O)CCC(=O)CO | [O]CC(=O)CCC(=O)O + [H] | 107.6
carboxymethyl: O=C(O)CCC(=O)C(O)CC(=O)O | [O]C(CC(=O)O)C(=O)CCC(=O)O + [H] | 107.8
isopropenyl: C=C(C)C(O)C(=O)CCC(=O)O | C=C(C)C([O])C(=O)CCC(=O)O + [H] | 108.4
acetyl: CC(=O)C(O)C(=O)CCC(=O)O | CC(=O)C([O])C(=O)CCC(=O)O + [H] | 108.7